Calculated positions (Å), displacements from the relaxed shape (Å), forces (eV/Å, ±0.009) and work on the way back, half of force times distance (eV), a distorted molecule. Atoms in the order of the SMILES, hydrogens last

C#Cc1cccc(/C=C/C(F)F)c1

Positions:
C1 0.736 -4.664 0.848
C2 0.226 -3.552 1.000
C3 -0.396 -2.208 0.743
C4 -1.582 -1.892 1.218
C5 -2.200 -0.654 0.955
C6 -1.283 0.425 0.393
C7 0.081 0.108 -0.082
C8 0.750 1.174 -0.475
C9 0.452 2.276 -0.814
C10 1.416 3.476 -1.489
F11 1.495 4.343 -0.512
F12 0.798 3.781 -2.665
C13 0.385 -1.098 0.265
H14 1.076 -5.405 1.251
H15 -2.074 -2.543 1.602
H16 -3.111 -0.631 1.371
H17 -1.773 1.385 0.447
H18 1.597 0.890 -0.826
H19 -0.568 2.897 -0.701
H20 2.318 3.014 -1.780
H21 1.445 -1.508 -0.087

Displacements:
C1 0.025 -0.085 -0.154
C2 -0.016 -0.079 0.116
C3 -0.086 -0.047 0.003
C4 0.027 -0.006 0.046
C5 -0.070 -0.049 -0.071
C6 0.087 0.022 -0.060
C7 0.150 -0.038 -0.091
C8 -0.026 0.003 0.135
C9 0.026 -0.151 0.083
C10 0.029 0.107 0.031
F11 -0.085 -0.106 0.203
F12 -0.087 -0.072 0.026
C13 -0.064 0.042 0.104
H14 -0.045 0.146 0.149
H15 0.124 0.130 -0.018
H16 0.023 -0.237 0.006
H17 0.019 -0.009 0.092
H18 -0.188 0.035 0.030
H19 -0.009 0.068 -0.005
H20 -0.040 0.092 -0.053
H21 -0.009 -0.151 0.087

Forces:
C1 -4.298 9.263 -2.662
C2 -0.317 1.038 -1.697
C3 4.114 -0.146 0.170
C4 1.935 7.265 -4.403
C5 7.231 1.536 -1.950
C6 -3.464 -3.447 1.470
C7 -9.853 0.516 4.486
C8 2.927 -5.267 0.893
C9 -4.496 15.603 -3.906
C10 -2.839 -6.172 0.816
F11 0.177 2.066 -0.397
F12 0.000 1.504 0.823
C13 5.851 -7.465 -1.649
H14 3.819 -8.253 3.603
H15 -6.088 -7.721 4.827
H16 -3.344 1.409 0.991
H17 0.532 0.366 -0.570
H18 6.392 -1.516 -1.797
H19 1.942 -1.958 0.033
H20 1.616 0.250 0.041
H21 -1.834 1.127 0.875

Work:
C1 0.242
C2 0.137
C3 0.173
C4 0.097
C5 0.221
C6 0.233
C7 0.953
C8 -0.014
C9 1.399
C10 0.359
F11 0.157
F12 0.043
C13 0.430
H14 0.420
H15 0.923
H16 0.202
H17 0.023
H18 0.654
H19 0.075
H20 0.022
H21 0.039

Sum of the work: 6.788 eV. Energy above the relaxed shape: 6.934 eV